Calculated enthalpies of isomers (gas phase, 298.15 K)

C8H7F3O2S (±0.2 kcal/mol):

| isomer | relative enthalpy (kcal/mol) |
| --- | --- |
| O=CC#C[C@@H]1C[C@H](OC(F)(F)F)CS1 | 1.0 |
| O=CC#C[C@@H]1C[C@@H](OC(F)(F)F)CS1 | 0.0 |

C16H16FN3O2 (±0.9 kcal/mol):

| isomer | relative enthalpy (kcal/mol) |
| --- | --- |
| CC(C)c1c(C(=O)c2cccc3[nH]ccc23)nn(CO)c1F | 25.3 |
| CC(=O)[C@@H]1[C@@H](F)CCN1CC(=O)c1ccc2cccnc2n1 | 20.6 |
| O=C(Nc1ccccc1)N[C@@H]1Nc2ccc(F)cc2CCO1 | 0.0 |

C15H15N (±0.3 kcal/mol):

| isomer | relative enthalpy (kcal/mol) |
| --- | --- |
| c1ccc(C[C@@H]2C[C@@H]2c2ccncc2)cc1 | 0.3 |
| c1ccc(C[C@@H]2C[C@H]2c2ccncc2)cc1 | 0.0 |

C6H5F3N2OS (±0.6 kcal/mol):

| isomer | relative enthalpy (kcal/mol) |
| --- | --- |
| CSc1c(C=O)cnn1C(F)(F)F | 40.2 |
| FC(F)(F)NC(=S)Nc1ccco1 | 26.8 |
| FC(F)(F)Oc1nc2c([nH]1)SCC2 | 23.9 |
| CSc1cnc(OC(F)(F)F)cn1 | 22.0 |
| CSc1cncc(OC(F)(F)F)n1 | 20.5 |
| OCc1cc(S)nc(C(F)(F)F)n1 | 18.5 |
| CC(=O)Nc1csc(C(F)(F)F)n1 | 4.2 |
| CC(=O)Nc1nc(C(F)(F)F)cs1 | 0.0 |

C3H5FO3S (±0.4 kcal/mol):

| isomer | relative enthalpy (kcal/mol) |
| --- | --- |
| CS(=O)(=O)[C@@H]1O[C@H]1F | 40.7 |
| CS(=O)(=O)CC(=O)F | 3.4 |
| O=C(OCF)[C@@H](O)S | 3.2 |
| O=C(OCS)[C@@H](O)F | 0.0 |

C10H21N5O2Si (±0.3 kcal/mol):

| isomer | relative enthalpy (kcal/mol) |
| --- | --- |
| CC(C)(CNN)[C@@H](/C=N/O)[Si](C)(C)c1ncon1 | 0.6 |
| CC(C)(CNN)[C@@H](/C=N\O)[Si](C)(C)c1ncon1 | 0.0 |